Conformers (calculated, isolated molecules, atoms numbered as in the SMILES, hydrogens last, ±0.1 kcal/mol):

CC#C[C@H]1CC[C@@H]([N+](=O)[O-])C1=O

conformer	shape	relative energy (kcal/mol)
1	C6-C7-N8-O9 -134°	0.00
2	C6-C7-N8-O9 -142°	0.07
3	C6-C7-N8-O9 -142°	0.08

CC#C[C@H]1CC[C@@H]([Si](C)(C)C)C1=O

conformer	shape	relative energy (kcal/mol)
1	C6-C7-Si8-C9 -171°	0.00
2	C6-C7-Si8-C9 -58°	0.50

CC#C[C@H]1CC[C@H](c2ccc(C)cc2)C1=O

conformer	shape	relative energy (kcal/mol)
1	C6-C7-C8-C9 177°	0.00
2	C6-C7-C8-C9 -6°	0.44
3	C6-C7-C8-C9 -108°	1.04

CC#C[C@H]1CC[C@@H](c2ccc(F)cc2)C1=O

conformer	shape	relative energy (kcal/mol)
1	C6-C7-C8-C9 -111°	0.00
2	C6-C7-C8-C9 180°	0.74
3	C6-C7-C8-C9 -162°	0.82
4	C6-C7-C8-C9 -176°	1.18
5	C6-C7-C8-C9 5°	1.20

CC#C[C@H]1CC[C@H](c2cccs2)C1=O

conformer	shape	relative energy (kcal/mol)
1	C6-C7-C8-C9 148°	0.00
2	C6-C7-C8-C9 148°	0.03
3	C6-C7-C8-C9 -149°	0.05
4	C6-C7-C8-C9 -148°	0.23
5	C6-C7-C8-C9 147°	0.77

CC#C[C@H]1CC[C@@H](c2cccs2)C1=O

conformer	shape	relative energy (kcal/mol)
1	C6-C7-C8-C9 -128°	0.00
2	C6-C7-C8-C9 137°	0.31
3	C6-C7-C8-C9 130°	0.48
4	C6-C7-C8-C9 87°	0.51
5	C6-C7-C8-C9 -143°	1.17